**Heats of reaction (calculated, isolated molecules, 298.15 K, ±3 kJ/mol)**

| reaction | type | ΔH (kJ/mol) |
| --- | --- | --- |
| CP(C)CCC(Cl)S(C)(=O)=O + C = CCC(Cl)S(C)(=O)=O + CP(C)C | exchange of groups with methane | 9.2 |
| CP(C)CCC(Cl)S(C)(=O)=O + C = CC(Cl)S(C)(=O)=O + CCP(C)C | exchange of groups with methane | 15.4 |
| CP(C)CCC(Cl)S(C)(=O)=O + ClCl = CP(C)CCC(Cl)S(=O)(=O)CCl + Cl | chlorination of a saturated carbon | -90.0 |
| CP(C)CCC(Cl)S(C)(=O)=O + ClCl = CP(C)CC(Cl)C(Cl)S(C)(=O)=O + Cl | chlorination of a saturated carbon | -113.5 |
| CP(C)CCC([SiH3])Cl = CP(C)CC=C[SiH3] + Cl | loss of hydrogen chloride | 45.9 |
| CP(C)CCC([SiH3])Cl + O = CP(C)CCC(O)[SiH3] + Cl | exchange of chlorine for hydroxyl | 30.3 |
| CP(C)CCC([SiH3])Cl + C = CCCP(C)C + [SiH3]CCl | exchange of groups with methane | 20.6 |
| CP(C)CCC([SiH3])Cl + C = CC([SiH3])Cl + CCP(C)C | exchange of groups with methane | 14.4 |
| CS(=O)(=O)C(Cl)CCc1ccc(N)cc1 + ClCl = CS(=O)(=O)C(Cl)CCc1ccc(N)cc1Cl + Cl | chlorination of the aromatic ring | -125.5 |
| CS(=O)(=O)C(Cl)CCc1ccc(N)cc1 + ClCl = CS(=O)(=O)C(Cl)C(Cl)Cc1ccc(N)cc1 + Cl | chlorination of a saturated carbon | -108.7 |
| CS(=O)(=O)C(Cl)CCc1ccc(N)cc1 = CS(=O)(=O)C=CCc1ccc(N)cc1 + Cl | loss of hydrogen chloride | 57.3 |
| CS(=O)(=O)C(Cl)CCc1ccc(N)cc1 + ClCl = CS(=O)(=O)C(Cl)CCc1ccc(N)c(Cl)c1 + Cl | chlorination of the aromatic ring | -127.9 |
| CS(=O)(=O)CCC(N)Cl + C = CCCS(C)(=O)=O + NCCl | exchange of groups with methane | 26.9 |
| CS(=O)(=O)CCC(N)Cl + ClCl = CS(=O)(=O)CC(Cl)C(N)Cl + Cl | chlorination of a saturated carbon | -114.4 |
| CS(=O)(=O)CCC(N)Cl = CS(=O)(=O)CC=CN + Cl | loss of hydrogen chloride | 48.2 |
| CS(=O)(=O)CCC(N)Cl + C = CC(N)Cl + CCS(C)(=O)=O | exchange of groups with methane | 9.3 |
| CS(=O)CCC(Cl)c1ccncc1 + ClCl = CS(=O)CCC(Cl)c1ccncc1Cl + Cl | chlorination of the aromatic ring | -114.8 |
| CS(=O)CCC(Cl)c1ccncc1 = CS(=O)CC=Cc1ccncc1 + Cl | loss of hydrogen chloride | 52.7 |
| CS(=O)CCC(Cl)c1ccncc1 + O[N+](=O)[O-] = CS(=O)CCC(Cl)c1ccncc1[N+](=O)[O-] + O | nitration of the aromatic ring with nitric acid | -102.2 |
| CS(=O)CCC(Cl)c1ccncc1 + ClCl = CS(=O)C(Cl)CC(Cl)c1ccncc1 + Cl | chlorination of a saturated carbon | -111.4 |
| CSC(Cl)CCCC(C)=O + ClCl = CSC(Cl)CC(Cl)CC(C)=O + Cl | chlorination of a saturated carbon | -126.2 |
| CSC(Cl)CCCC(C)=O + O = CSC(O)CCCC(C)=O + Cl | exchange of chlorine for hydroxyl | 13.5 |
| CSC(Cl)CCCC(C)=O + CO = COC(C)(O)CCCC(Cl)SC | addition of methanol to the carbonyl group | -30.4 |
| CSC(Cl)CCCC(C)=O + OO = CC(=O)CCCC(Cl)S(C)=O + O | oxidation of the sulfur atom with hydrogen peroxide | -213.2 |
| CSC(Cl)CCOC(F)(F)F + ClCl = FC(F)(F)OCCC(Cl)SCCl + Cl | chlorination of a saturated carbon | -108.9 |
| CSC(Cl)CCOC(F)(F)F + C = CCC(Cl)SC + COC(F)(F)F | exchange of groups with methane | 21.7 |
| CSC(Cl)CCOC(F)(F)F + C = CCCOC(F)(F)F + CSCCl | exchange of groups with methane | 23.1 |
| CSC(Cl)CCOC(F)(F)F + OO = CS(=O)C(Cl)CCOC(F)(F)F + O | oxidation of the sulfur atom with hydrogen peroxide | -212.4 |
| CSC(Cl)CCc1ccc(C)cc1 + ClCl = CSC(Cl)C(Cl)Cc1ccc(C)cc1 + Cl | chlorination of a saturated carbon | -118.4 |
| CSC(Cl)CCc1ccc(C)cc1 + ClCl = CSC(Cl)CCc1ccc(CCl)cc1 + Cl | chlorination of a saturated carbon | -114.7 |
| CSC(Cl)CCc1ccc(C)cc1 + O[N+](=O)[O-] = CSC(Cl)CCc1ccc(C)c([N+](=O)[O-])c1 + O | nitration of the aromatic ring with nitric acid | -120.9 |
| CSC(Cl)CCc1ccc(C)cc1 + ClCl = CSC(Cl)CCc1ccc(C)c(Cl)c1 + Cl | chlorination of the aromatic ring | -127.4 |
| CSC(Cl)CCc1ccc(Cl)cc1 + ClCl = CSC(Cl)CC(Cl)c1ccc(Cl)cc1 + Cl | chlorination of a saturated carbon | -121.5 |
| CSC(Cl)CCc1ccc(Cl)cc1 + O[N+](=O)[O-] = CSC(Cl)CCc1ccc(Cl)cc1[N+](=O)[O-] + O | nitration of the aromatic ring with nitric acid | -111.5 |
| CSC(Cl)CCc1ccc(Cl)cc1 + C = CCc1ccc(Cl)cc1 + CSC(C)Cl | exchange of groups with methane | 16.6 |
| CSC(Cl)CCc1ccc(Cl)cc1 + C = CCCc1ccc(Cl)cc1 + CSCCl | exchange of groups with methane | 29.5 |
| C[Si](C)(C)C(Cl)CCC1CCC1 + O = C[Si](C)(C)C(O)CCC1CCC1 + Cl | exchange of chlorine for hydroxyl | 42.3 |
| C[Si](C)(C)C(Cl)CCC1CCC1 + ClCl = C[Si](C)(C)C(Cl)CCC1(Cl)CCC1 + Cl | chlorination of a saturated carbon | -144.2 |
| C[Si](C)(C)C(Cl)CCC1CCC1 + [H][H] = CCCCCCC(Cl)[Si](C)(C)C | opening of the four-membered ring with hydrogen | -140.3 |
| C[Si](C)(C)C(Cl)CCC1CCC1 = C[Si](C)(C)C=CCC1CCC1 + Cl | loss of hydrogen chloride | 59.0 |
| C[Si](C)(C)C(Cl)CCC1CO1 + ClCl = C[Si](C)(C)C(Cl)CCC1(Cl)CO1 + Cl | chlorination of a saturated carbon | -137.9 |
| C[Si](C)(C)C(Cl)CCC1CO1 + ClCl = C[Si](C)(C)C(Cl)(Cl)CCC1CO1 + Cl | chlorination of a saturated carbon | -121.5 |
| C[Si](C)(C)C(Cl)CCC1CO1 + O = C[Si](C)(C)C(Cl)CCC(O)CO | opening of the epoxide with water | -90.1 |
| C[Si](C)(C)C(Cl)CCC1CO1 + O = C[Si](C)(C)C(O)CCC1CO1 + Cl | exchange of chlorine for hydroxyl | 30.2 |
| C[Si](C)(C)C(Cl)CCS + O = C[Si](C)(C)C(O)CCS + Cl | exchange of chlorine for hydroxyl | 40.6 |
| C[Si](C)(C)C(Cl)CCS + C = CC(Cl)[Si](C)(C)C + CCS | exchange of groups with methane | 16.9 |
| C[Si](C)(C)C(Cl)CCS + C = CCC(Cl)[Si](C)(C)C + CS | exchange of groups with methane | 19.1 |
| C[Si](C)(C)C(Cl)CCS + ClCl = C[Si](C)(C)C(Cl)(Cl)CCS + Cl | chlorination of a saturated carbon | -117.4 |